Bonds broken and formed, calculated (isolated molecules, 298.15 K, bond dissociation enthalpies in kcal/mol, from a machine-learned potential, ±0.5 kcal/mol):

O=[N+]([O-])c1ccc(C2C=CC([SiH3])C=C2)cc1 + chloromethane (CCl) → methane (C) + O=[N+]([O-])c1ccc(C2C=CC([SiH3])C=C2)cc1Cl
Broken: H-C in O=[N+]([O-])c1ccc(C2C=CC([SiH3])C=C2)cc1 115.2, C-Cl in chloromethane (CCl) 83.6
Formed: H-C in methane (C) 104.7, C-Cl in O=[N+]([O-])c1ccc(C2C=CC([SiH3])C=C2)cc1Cl 92.4
ΔH = 198.8 - 197.1 = 1.7 kcal/mol

CC(C)(C)C1CCN(O)C(=O)C1 + hydrogen fluoride (F) → O=C1CC(F)CCN1O + isobutane (CC(C)C)
Broken: C-C in CC(C)(C)C1CCN(O)C(=O)C1 84.1, F-H in hydrogen fluoride (F) 136.3
Formed: C-F in O=C1CC(F)CCN1O 114.2, C-H in isobutane (CC(C)C) 96.8
ΔH = 220.4 - 211.0 = 9.4 kcal/mol

C=CC(O)S + chloromethane (CCl) → propene (C=CC) + OC(S)Cl
Broken: C-C in C=CC(O)S 94.6, C-Cl in chloromethane (CCl) 83.6
Formed: C-C in propene (C=CC) 101.1, C-Cl in OC(S)Cl 77.9
ΔH = 178.2 - 179.0 = -0.8 kcal/mol

COc1nscc1F + hydrogen fluoride (F) → fluorine (FF) + COc1ccsn1
Broken: F-C in COc1nscc1F 124.1, F-H in hydrogen fluoride (F) 136.3
Formed: F-F in fluorine (FF) 38.3, C-H in COc1ccsn1 117.6
ΔH = 260.4 - 155.9 = 104.5 kcal/mol

C=Cc1cccc(C(C)=O)c1 + hydrogen ([H][H]) → acetophenone (CC(=O)c1ccccc1) + ethylene (C=C)
Broken: C-C in C=Cc1cccc(C(C)=O)c1 115.9, H-H in hydrogen ([H][H]) 104.1
Formed: C-H in acetophenone (CC(=O)c1ccccc1) 112.7, C-H in ethylene (C=C) 110.5
ΔH = 220.0 - 223.2 = -3.2 kcal/mol

CC(=O)Nc1cncc([N+](=O)[O-])c1 + hydrogen fluoride (F) → O=[N+]([O-])c1cncc(F)c1 + acetamide (CC(N)=O)
Broken: C-N in CC(=O)Nc1cncc([N+](=O)[O-])c1 110.2, F-H in hydrogen fluoride (F) 136.3
Formed: C-F in O=[N+]([O-])c1cncc(F)c1 124.8, N-H in acetamide (CC(N)=O) 111.6
ΔH = 246.5 - 236.4 = 10.1 kcal/mol